# Calculated reaction energies (isolated molecules, 298.15 K, machine-learned potential, ±0.7 kcal/mol)

reaction	type	reaction enthalpy (kcal/mol)
O=C1CC(C2CC2)CN1C1CC1 + ClCl (chlorine) ⇌ O=C1CC(C2CC2)CN1C1CC1Cl + Cl (hydrogen chloride)	chlorination of a saturated carbon	-27.9
O=C1CC(C2CC2)CN1C1CC1 + [H][H] (hydrogen) ⇌ CCCN1CC(C2CC2)CC1=O	opening of the three-membered ring with hydrogen	-38.1
O=C1CC(C2CC2)CN1C1CC1 + ClCl (chlorine) ⇌ O=C1C(Cl)C(C2CC2)CN1C1CC1 + Cl (hydrogen chloride)	chlorination of a saturated carbon	-27.5
O=C1CC(C2CC2)CN1C1CC1 + [H][H] (hydrogen) ⇌ CC(C)N1CC(C2CC2)CC1=O	opening of the three-membered ring with hydrogen	-39.8